Geometry and vibrations (computed, isolated molecules, Å, at the energy minimum)

CC(C)(C)c1cc(Br)cc(S)n1, C9H12BrNS:

24
C9H12BrNS
C -0.80 -1.83 1.22
C -0.07 -0.50 1.10
C -0.79 0.54 1.97
C 1.37 -0.66 1.58
C -0.05 0.01 -0.33
C -0.63 -0.68 -1.39
C -0.56 -0.12 -2.66
Br -1.33 -1.03 -4.12
C 0.08 1.08 -2.87
C 0.63 1.70 -1.74
S 1.45 3.24 -1.96
N 0.57 1.19 -0.51
H -1.84 -1.76 0.91
H -0.78 -2.15 2.26
H -0.31 -2.61 0.63
H -0.27 1.50 1.92
H -0.80 0.21 3.01
H -1.82 0.69 1.64
H 1.90 -1.39 0.97
H 1.38 -1.01 2.61
H 1.90 0.29 1.52
H -1.13 -1.63 -1.24
H 0.15 1.53 -3.85
H 1.74 3.38 -0.66

Harmonic vibrations (cm^-1): 35, 97, 131, 151, 154, 188, 231, 250, 252, 273, 311, 313, 329, 355, 376, 386, 422, 516, 546, 554, 643, 763, 768, 808, 864, 880, 893, 918, 951, 958, 966, 996, 1051, 1052, 1131, 1186, 1190, 1247, 1250, 1271, 1313, 1394, 1397, 1414, 1428, 1441, 1484, 1496, 1498, 1507, 1513, 1531, 1597, 1601, 2720, 3030, 3031, 3035, 3104, 3106, 3108, 3113, 3130, 3133, 3216, 3240
Zero-point energy: 5.160 eV
Entropy at 298.15 K (vibrations below 60 cm^-1 counted as 60): 472.7 J/(mol K)
Rotational constants (GHz): 0.674, 0.391, 0.262

CC(C)(C)c1cc(Br)nc(C(F)(F)F)c1, C10H11BrF3N:

26
C10H11BrF3N
C -0.69 -2.50 0.56
C -0.56 -1.01 0.88
C 0.31 -0.85 2.13
C -1.96 -0.44 1.15
C 0.07 -0.24 -0.26
C 0.50 -0.84 -1.44
C 1.07 -0.03 -2.43
Br 1.65 -0.86 -4.03
N 1.25 1.26 -2.34
C 0.84 1.83 -1.20
C 1.07 3.32 -1.15
F 0.42 3.95 -2.12
F 0.64 3.84 0.01
F 2.36 3.62 -1.26
C 0.26 1.15 -0.15
H 0.28 -2.96 0.38
H -1.32 -2.67 -0.31
H -1.15 -3.01 1.41
H 1.31 -1.25 1.97
H -0.14 -1.39 2.97
H 0.41 0.19 2.42
H -2.43 -0.99 1.97
H -2.59 -0.54 0.27
H -1.92 0.61 1.43
H 0.40 -1.89 -1.61
H -0.05 1.69 0.73

Harmonic vibrations (cm^-1): 26, 36, 81, 115, 126, 145, 170, 230, 245, 265, 279, 296, 311, 327, 343, 358, 378, 390, 440, 499, 523, 534, 602, 619, 686, 714, 764, 778, 837, 900, 903, 925, 950, 958, 966, 1005, 1050, 1054, 1124, 1166, 1188, 1210, 1221, 1241, 1247, 1288, 1299, 1352, 1404, 1404, 1434, 1455, 1468, 1489, 1491, 1496, 1512, 1515, 1528, 1593, 1646, 3032, 3033, 3037, 3110, 3112, 3112, 3117, 3118, 3121, 3226, 3237
Zero-point energy: 5.322 eV
Entropy at 298.15 K (vibrations below 60 cm^-1 counted as 60): 511.0 J/(mol K)
Rotational constants (GHz): 0.404, 0.368, 0.208

CC(C)(C)c1cc(C(=O)O)cc(CN)n1, C11H16N2O2:

31
C11H16N2O2
C 0.66 -1.22 2.66
C 1.06 -1.14 1.19
C 2.52 -0.69 1.08
C 0.91 -2.52 0.55
C 0.19 -0.15 0.42
C -0.81 0.61 1.01
C -1.54 1.49 0.23
C -2.61 2.29 0.88
O -2.91 2.21 2.04
O -3.23 3.13 0.02
C -1.24 1.61 -1.13
C -0.22 0.82 -1.64
C 0.15 0.85 -3.10
N 0.04 -0.43 -3.79
N 0.47 -0.04 -0.89
H 0.78 -0.26 3.16
H -0.37 -1.55 2.78
H 1.30 -1.95 3.16
H 3.16 -1.40 1.60
H 2.82 -0.63 0.04
H 2.65 0.29 1.54
H 1.19 -2.49 -0.50
H -0.13 -2.87 0.61
H 1.54 -3.24 1.06
H -1.05 0.52 2.06
H -3.91 3.59 0.54
H -1.79 2.29 -1.76
H -0.46 1.58 -3.62
H 1.19 1.18 -3.18
H -0.92 -0.75 -3.75
H 0.58 -1.12 -3.27

Harmonic vibrations (cm^-1): 30, 38, 46, 91, 131, 145, 165, 194, 231, 260, 277, 289, 299, 319, 326, 337, 363, 387, 402, 452, 498, 547, 557, 577, 631, 660, 697, 778, 788, 809, 880, 894, 909, 927, 932, 950, 957, 965, 979, 1010, 1052, 1053, 1114, 1134, 1153, 1178, 1214, 1247, 1255, 1259, 1280, 1327, 1372, 1392, 1393, 1396, 1409, 1427, 1450, 1467, 1484, 1490, 1496, 1498, 1507, 1513, 1531, 1615, 1648, 1668, 1805, 3029, 3030, 3034, 3054, 3102, 3104, 3104, 3108, 3112, 3128, 3131, 3216, 3234, 3491, 3575, 3774
Zero-point energy: 7.116 eV
Entropy at 298.15 K (vibrations below 60 cm^-1 counted as 60): 516.1 J/(mol K)
Rotational constants (GHz): 0.672, 0.475, 0.302